Conformers, computed (gas phase, atoms numbered as in the SMILES, hydrogens last, machine-learned potential, ±0.1 kcal/mol)

C#C[C@@H]1[C@@H]2CCN[C@H]2[C@]2(C)CCCC[C@@H]2N1C(C)=O:

| conformer | shape | relative energy (kcal/mol) |
| --- | --- | --- |
| 1 | C15-N16-C17-C18 5°; C8 on C9 axial; C10 on C9 equatorial; N16 on C15 equatorial | 0.00 |
| 2 | C15-N16-C17-C18 -173°; C8 on C9 axial; C10 on C9 equatorial; N16 on C15 equatorial | 0.29 |
| 3 | C15-N16-C17-C18 7°; C8 on C9 axial; C10 on C9 equatorial; N16 on C15 equatorial | 0.58 |
| 4 | C15-N16-C17-C18 -173° | 4.43 |
| 5 | C15-N16-C17-C18 7° | 4.44 |

CSCOCO:

| conformer | shape | relative energy (kcal/mol) |
| --- | --- | --- |
| 1 | C1-S2-C3-O4 -60°; S2-C3-O4-C5 -65°; C3-O4-C5-O6 89°; O4-C5-O6-H14 -70° | 0.00 |
| 2 | C1-S2-C3-O4 66°; S2-C3-O4-C5 74°; C3-O4-C5-O6 68°; O4-C5-O6-H14 65° | 0.04 |
| 3 | C1-S2-C3-O4 -61°; S2-C3-O4-C5 -54°; C3-O4-C5-O6 -53°; O4-C5-O6-H14 92° | 1.41 |
| 4 | C1-S2-C3-O4 67°; S2-C3-O4-C5 -179°; C3-O4-C5-O6 -68°; O4-C5-O6-H14 -64° | 2.05 |
| 5 | C1-S2-C3-O4 71°; S2-C3-O4-C5 178°; C3-O4-C5-O6 70°; O4-C5-O6-H14 67° | 2.43 |

C[C@@H](Oc1nnon1)n1nnnc1Cc1nnsn1:

| conformer | shape | relative energy (kcal/mol) |
| --- | --- | --- |
| 1 | C1-C2-O3-C4 -166°; C2-O3-C4-N5 -179°; C1-C2-N9-N10 -52°; N12-C13-C14-C15 105°; C13-C14-C15-N16 -143° | 0.00 |
| 2 | C1-C2-O3-C4 -91°; C2-O3-C4-N5 -175°; C1-C2-N9-N10 8°; N12-C13-C14-C15 134°; C13-C14-C15-N16 -33° | 1.30 |
| 3 | C1-C2-O3-C4 -90°; C2-O3-C4-N5 -161°; C1-C2-N9-N10 25°; N12-C13-C14-C15 110°; C13-C14-C15-N16 51° | 1.43 |
| 4 | C1-C2-O3-C4 -88°; C2-O3-C4-N5 -3°; C1-C2-N9-N10 4°; N12-C13-C14-C15 133°; C13-C14-C15-N16 -37° | 2.97 |
| 5 | C1-C2-O3-C4 -88°; C2-O3-C4-N5 11°; C1-C2-N9-N10 -39°; N12-C13-C14-C15 -107°; C13-C14-C15-N16 100° | 3.09 |

COCNC(=O)[C@@H](N)c1ccc(F)cc1:

| conformer | shape | relative energy (kcal/mol) |
| --- | --- | --- |
| 1 | C1-O2-C3-N4 69°; O2-C3-N4-C5 -100°; C3-N4-C5-O6 -5°; N4-C5-C7-N8 -151°; C5-C7-N8-H23 -37° | 0.00 |
| 2 | C1-O2-C3-N4 -71°; O2-C3-N4-C5 103°; C3-N4-C5-O6 0°; N4-C5-C7-N8 15°; C5-C7-N8-H23 86°; hydrogen bond N4-H···N8 2.12 Å | 1.03 |
| 3 | C1-O2-C3-N4 175°; O2-C3-N4-C5 -93°; C3-N4-C5-O6 -9°; N4-C5-C7-N8 -28°; C5-C7-N8-H23 173° | 1.15 |
| 4 | C1-O2-C3-N4 -68°; O2-C3-N4-C5 -90°; C3-N4-C5-O6 -6°; N4-C5-C7-N8 11°; C5-C7-N8-H23 87°; hydrogen bond N4-H···N8 2.12 Å | 2.86 |
| 5 | C1-O2-C3-N4 -65°; O2-C3-N4-C5 -72°; C3-N4-C5-O6 179°; N4-C5-C7-N8 155°; C5-C7-N8-H23 154° | 3.26 |

C=C[C@@H](O)OC(=O)CS:

| conformer | shape | relative energy (kcal/mol) |
| --- | --- | --- |
| 1 | C1-C2-C3-O4 10°; C2-C3-O4-H14 -171°; C2-C3-O5-C6 173°; C3-O5-C6-O7 5°; O5-C6-C8-S9 96°; hydrogen bond O4-H···O7 2.14 Å | 0.00 |
| 2 | C1-C2-C3-O4 130°; C2-C3-O4-H14 -173°; C2-C3-O5-C6 174°; C3-O5-C6-O7 5°; O5-C6-C8-S9 73°; hydrogen bond O4-H···O7 2.16 Å | 0.37 |
| 3 | C1-C2-C3-O4 130°; C2-C3-O4-H14 -172°; C2-C3-O5-C6 176°; C3-O5-C6-O7 1°; O5-C6-C8-S9 151°; hydrogen bond O4-H···O7 2.15 Å | 0.64 |
| 4 | C1-C2-C3-O4 -130°; C2-C3-O4-H14 -168°; C2-C3-O5-C6 174°; C3-O5-C6-O7 3°; O5-C6-C8-S9 74°; hydrogen bond O4-H···O7 2.18 Å | 0.88 |
| 5 | C1-C2-C3-O4 -128°; C2-C3-O4-H14 -169°; C2-C3-O5-C6 175°; C3-O5-C6-O7 0°; O5-C6-C8-S9 151°; hydrogen bond O4-H···O7 2.17 Å | 1.02 |

N#Cc1c(CCO)cccc1CCNC(=O)c1nnco1:

| conformer | shape | relative energy (kcal/mol) |
| --- | --- | --- |
| 1 | C3-C4-C5-C6 -80°; C4-C5-C6-O7 -179°; C5-C6-O7-H26 -70°; C10-C11-C12-C13 99°; C11-C12-C13-N14 -58° | 0.00 |
| 2 | C3-C4-C5-C6 -81°; C4-C5-C6-O7 -177°; C5-C6-O7-H26 -171°; C10-C11-C12-C13 84°; C11-C12-C13-N14 63° | 0.04 |
| 3 | C3-C4-C5-C6 -80°; C4-C5-C6-O7 -178°; C5-C6-O7-H26 -172°; C10-C11-C12-C13 99°; C11-C12-C13-N14 -178° | 0.71 |
| 4 | C3-C4-C5-C6 158°; C4-C5-C6-O7 75°; C5-C6-O7-H26 174°; C10-C11-C12-C13 97°; C11-C12-C13-N14 -57° | 1.27 |
| 5 | C3-C4-C5-C6 174°; C4-C5-C6-O7 66°; C5-C6-O7-H26 63°; C10-C11-C12-C13 -20°; C11-C12-C13-N14 -62° | 2.61 |